## Calculated conformers (gas phase, atoms numbered as in the SMILES, hydrogens last, ±0.004 eV)

### O=C(O)CC[P@@H]C(F)(F)F

conformer  shape                                                                                    relative energy (eV)
1          O1-C2-O3-H11 -1°; O1-C2-C4-C5 -10°; C2-C4-C5-P6 60°; C4-C5-P6-C7 157°; C5-P6-C7-F8 -72°  0.000
2          O1-C2-O3-H11 0°; O1-C2-C4-C5 12°; C2-C4-C5-P6 69°; C4-C5-P6-C7 91°; C5-P6-C7-F8 -70°     0.020
3          O1-C2-O3-H11 0°; O1-C2-C4-C5 -8°; C2-C4-C5-P6 171°; C4-C5-P6-C7 81°; C5-P6-C7-F8 167°    0.022
4          O1-C2-O3-H11 0°; O1-C2-C4-C5 1°; C2-C4-C5-P6 -176°; C4-C5-P6-C7 -171°; C5-P6-C7-F8 50°   0.046
5          O1-C2-O3-H11 -1°; O1-C2-C4-C5 -2°; C2-C4-C5-P6 -174°; C4-C5-P6-C7 -59°; C5-P6-C7-F8 61°  0.046

### CC(C)[C@@H]1C[C@H](C=O)CCC1=O

conformer  shape                                relative energy (eV)
1          C1-C2-C4-C5 -72°; C5-C6-C7-O8 1°     0.000
2          C1-C2-C4-C5 -168°; C5-C6-C7-O8 0°    0.003
3          C1-C2-C4-C5 -171°; C5-C6-C7-O8 120°  0.052
4          C1-C2-C4-C5 55°; C5-C6-C7-O8 -6°     0.103
5          C1-C2-C4-C5 54°; C5-C6-C7-O8 110°    0.152

### C[Si](C)(C)C=C=CC(N)=O

conformer  shape                                                  relative energy (eV)
1          C1-Si2-C5-C6 122°; C6-C7-C8-N9 1°; C7-C8-N9-H22 -171°  0.000
2          C1-Si2-C5-C6 2°; C6-C7-C8-N9 -174°; C7-C8-N9-H22 17°   0.062

### C1CCC(OCC2C[C@@H]3CCCC[C@H]3C2)CC1

conformer  shape                                                                                                                    relative energy (eV)
1          C3-C4-O5-C6 164°; C4-O5-C6-C7 -176°; O5-C6-C7-C8 62°; O5 on C4 equatorial; C8 on C9 equatorial; C15 on C14 equatorial    0.000
2          C3-C4-O5-C6 161°; C4-O5-C6-C7 -177°; O5-C6-C7-C8 -176°; O5 on C4 equatorial; C8 on C9 equatorial; C15 on C14 equatorial  0.010
3          C3-C4-O5-C6 165°; C4-O5-C6-C7 -71°; O5-C6-C7-C8 -53°; O5 on C4 equatorial; C8 on C9 equatorial; C15 on C14 equatorial    0.060
4          C3-C4-O5-C6 -71°; C4-O5-C6-C7 173°; O5-C6-C7-C8 -61°; O5 on C4 equatorial; C8 on C9 equatorial; C15 on C14 equatorial    0.103
5          C3-C4-O5-C6 -93°; C4-O5-C6-C7 70°; O5-C6-C7-C8 175°; O5 on C4 equatorial; C8 on C9 equatorial; C15 on C14 equatorial     0.178

### Oc1ccc(C(F)(F)F)c(/C=C/c2cnncn2)c1

conformer  shape                                                                         relative energy (eV)
1          H20-O1-C2-C3 0°; C4-C5-C6-F7 124°; C5-C10-C11-C12 152°; C11-C12-C13-C14 177°  0.000
2          H20-O1-C2-C3 0°; C4-C5-C6-F7 3°; C5-C10-C11-C12 152°; C11-C12-C13-C14 -5°     0.021
3          H20-O1-C2-C3 -180°; C4-C5-C6-F7 3°; C5-C10-C11-C12 152°; C11-C12-C13-C14 -3°  0.021

### Oc1ccc(C(F)(F)F)c(/C=C\c2cnncn2)c1

conformer  shape                                                                             relative energy (eV)
1          H20-O1-C2-C3 -177°; C4-C5-C6-F7 3°; C5-C10-C11-C12 130°; C11-C12-C13-C14 -36°     0.000
2          H20-O1-C2-C3 2°; C4-C5-C6-F7 119°; C5-C10-C11-C12 -128°; C11-C12-C13-C14 35°      0.005
3          H20-O1-C2-C3 0°; C4-C5-C6-F7 112°; C5-C10-C11-C12 91°; C11-C12-C13-C14 -176°      0.073
4          H20-O1-C2-C3 -179°; C4-C5-C6-F7 -129°; C5-C10-C11-C12 91°; C11-C12-C13-C14 -172°  0.073